## Proton affinities of COCC(C)(C)C(N)=O, computed (gas phase, 298.15 K, ±2 kJ/mol)

ion formed: atom; proton affinity (kJ/mol)
- COCC(C)(C)C(N)=[OH+]: O; 930